**Geometry, computed (gas phase, Å, at the energy minimum)**

C=C[C@H](S/C=C/C(=O)O)B(O)O, C6H9BO4S:

Rotational constants (GHz): 1.771, 0.340, 0.300

21
C6H9BO4S
H 0.678 -4.526 -1.371
B 0.836 -2.654 -0.917
H 2.511 -1.726 -1.308
H -0.728 -1.720 0.337
H -1.597 4.035 1.786
H 1.773 1.934 2.297
C -1.813 -0.353 -1.608
S 1.273 -0.411 0.626
H -0.621 1.086 0.547
O 2.102 -2.588 -1.411
C 0.020 3.178 2.119
O 0.162 -3.827 -0.963
H -2.184 0.212 -2.450
H -2.536 -0.728 -0.896
C 0.067 -1.388 -0.330
C -0.509 -0.590 -1.459
O -1.189 3.205 1.511
C 0.806 1.977 1.820
C 0.354 1.008 1.011
H 0.198 -0.196 -2.181
O 0.396 4.072 2.839

N#CCN(C(N)=O)C(=O)O, C4H5N3O3:

Rotational constants (GHz): 1.690, 1.297, 0.829

15
C4H5N3O3
H 0.928 0.280 2.297
O 1.365 1.854 -0.401
O -1.614 -1.485 0.147
C 0.055 -0.754 -2.214
H -1.630 0.231 -1.460
H -1.930 -2.154 0.765
N 1.309 0.985 1.688
H 2.075 1.573 1.955
N 0.527 -1.585 -2.863
C 0.913 1.078 0.411
O -0.410 -0.999 1.972
H -0.210 1.264 -1.739
N -0.141 0.193 0.012
C -0.549 0.296 -1.384
C -0.689 -0.778 0.815

c1cc(NC[C@H]2CC[C@H]3CCC[C@H]3C2)cnn1, C14H21N3:

Rotational constants (GHz): 1.073, 0.216, 0.205

38
C14H21N3
C 1.229 -3.249 -0.491
H 2.602 -1.368 1.951
C -0.317 4.235 1.007
H 2.931 -3.853 0.766
H 1.092 -4.317 -0.652
H -1.404 -3.033 -1.358
C 2.445 -2.944 0.416
H 1.246 0.546 0.829
H -0.074 -1.200 1.856
H 1.702 -0.490 -0.517
H 1.652 -2.769 2.431
C 0.606 -1.492 1.051
N -1.162 4.937 1.737
H -1.135 0.415 0.091
H 0.825 1.229 -2.091
C -0.329 0.176 -0.613
C 0.010 -2.638 0.222
H -0.005 -1.189 -2.234
N 0.262 2.611 -0.673
C -0.692 3.256 0.063
H -1.669 -0.656 -2.089
C 1.892 -2.114 1.592
H 0.731 4.457 1.171
C -0.795 -0.965 -1.511
C -2.891 3.832 0.734
H 3.199 -2.380 -0.133
H 1.364 -2.798 -1.474
C -2.058 3.051 -0.061
H -0.373 -3.383 0.926
H -0.876 1.640 -2.104
H -2.478 2.323 -0.738
H -3.965 3.715 0.672
N -2.482 4.745 1.608
C -1.132 -2.210 -0.694
H 1.206 2.718 -0.348
H -2.013 -1.994 -0.084
C -0.034 1.422 -1.445
C 0.891 -0.265 0.187

c1cc(NC[C@H]2CC[C@H]3CCC[C@@H]3C2)cnn1, C14H21N3:

Rotational constants (GHz): 1.260, 0.205, 0.189

38
C14H21N3
H -1.344 -1.447 1.881
C 0.199 -2.418 0.755
H 0.083 1.514 -2.051
H 1.096 -1.476 2.445
H -1.685 -0.792 -1.665
C 1.355 -1.675 1.396
C 2.744 -2.303 1.351
C -3.183 1.520 -1.624
C -1.749 3.243 -2.364
H 2.599 0.587 2.389
H 0.059 -0.766 -1.629
C 2.856 0.168 1.413
H 0.151 0.771 1.881
H 0.449 -2.646 -0.286
C 0.345 0.554 0.826
C -0.826 -0.226 -1.298
N -3.983 3.745 -2.117
C 1.582 -0.320 0.733
H -1.766 0.439 0.488
H 0.021 -3.375 1.250
C -0.883 -0.152 0.232
H -3.429 0.523 -1.292
H -0.774 3.624 -2.645
H 1.816 -0.514 -0.323
H 4.155 -1.155 2.577
H -5.200 2.245 -1.482
C 3.710 -1.114 1.584
C -1.892 1.898 -1.961
H 4.530 -1.136 0.869
N -0.810 1.063 -1.962
H -1.899 -2.056 0.336
C -1.064 -1.554 0.830
C -4.176 2.489 -1.730
H 2.874 -3.100 2.081
H 2.908 -2.737 0.362
H 3.372 0.945 0.851
N -2.737 4.115 -2.437
H 0.496 1.520 0.337

COc1cccc(Cc2ccccc2)c1B(O)O, C14H15BO3:

Rotational constants (GHz): 0.704, 0.287, 0.250

33
C14H15BO3
H -0.219 -1.844 2.269
C -1.761 1.422 -0.448
O -1.553 2.624 -1.080
C 1.341 -1.520 0.856
C -2.964 0.737 -0.584
H 4.723 -1.841 0.826
C 2.668 -1.423 1.272
C 3.418 -2.543 -0.727
H -3.488 3.354 -1.229
H 0.045 -2.209 -0.710
H 0.645 -0.329 2.478
H -4.050 -1.021 -0.034
O 0.992 2.769 -0.385
C -2.611 3.166 -1.850
H -2.879 2.504 -2.674
H 1.868 -3.115 -2.098
H -2.239 4.105 -2.245
C -0.877 -0.316 0.958
C 2.098 -2.643 -1.152
H 0.286 2.935 -1.017
H 4.218 -2.932 -1.340
C 3.700 -1.930 0.489
O 1.469 1.560 1.538
C 1.069 -2.135 -0.367
C -3.119 -0.481 0.063
H 2.891 -0.932 2.210
B 0.631 1.786 0.483
C 0.224 -1.000 1.735
H -2.202 -1.962 1.306
H 2.225 2.151 1.485
C -0.694 0.936 0.334
C -2.083 -1.005 0.818
H -3.771 1.133 -1.179

COC(=O)[C@H](CN)OC(=O)C1(SC)CCCC1, C11H19NO4S:

Rotational constants (GHz): 0.652, 0.285, 0.238

36
C11H19NO4S
N -0.101 -2.867 -1.398
H -1.868 1.415 -0.931
H 0.618 -2.878 0.635
H 1.725 -3.491 -0.603
O 3.068 -2.008 -2.270
C -0.708 3.092 1.726
S -2.330 -0.411 0.909
C -2.150 -1.244 2.496
O 0.915 -0.428 1.877
H -1.162 -1.687 2.597
O 1.826 -0.161 -2.562
H -0.895 -2.299 -1.128
C -1.001 1.685 2.244
C 0.293 -0.044 0.916
H -1.016 3.867 2.426
H 2.205 -0.907 -4.459
H -2.007 1.661 2.664
H -0.176 1.831 -0.757
C -1.470 3.119 0.405
C 2.426 -0.031 -3.856
C 1.593 -1.378 -0.519
C 0.954 -2.751 -0.399
C -0.963 0.801 0.982
H -0.422 -3.822 -1.462
H -0.303 1.329 2.997
H 2.366 -1.253 0.239
H -2.541 3.180 0.605
H -1.200 3.954 -0.239
C -1.122 1.769 -0.221
H 3.504 0.077 -3.764
H 0.362 3.211 1.541
H 1.985 0.858 -4.291
O 0.590 -0.374 -0.351
C 2.238 -1.227 -1.881
H -2.332 -0.559 3.320
H -2.903 -2.029 2.512